Bonds broken and formed (calculated, isolated molecules, 298.15 K, bond dissociation enthalpies in kJ/mol, ±2 kJ/mol)

COc1ccc(C(C)=NO)cc1 + hydrogen sulfide, S -> CC(S)=NO + anisole, COc1ccccc1; broken C-C in COc1ccc(C(C)=NO)cc1 464, S-H in hydrogen sulfide, S 380; formed C-S in CC(S)=NO 352, C-H in anisole, COc1ccccc1 476; ΔH 844 - 828 = 16 kJ/mol